Vibrations of C[Si](C)(C)[C@]1(C(N)=O)CO[C@H]2C[C@H](F)N[C@H]21, C10H19FN2O2Si, computed (isolated molecules, harmonic)

Vibrational wavenumbers, cm⁻¹: 26, 64, 72, 95, 120, 145, 149, 155, 170, 173, 188, 199, 210, 223, 237, 258, 281, 294, 325, 361, 372, 463, 484, 494, 537, 597, 634, 657, 684, 690, 700, 706, 725, 754, 768, 778, 815, 843, 849, 856, 869, 872, 876, 911, 945, 987, 1016, 1044, 1066, 1082, 1095, 1119, 1135, 1162, 1174, 1213, 1263, 1276, 1286, 1289, 1292, 1300, 1327, 1345, 1360, 1363, 1369, 1393, 1408, 1455, 1455, 1456, 1465, 1468, 1472, 1481, 1481, 1528, 1630, 1738, 2989, 3027, 3028, 3031, 3048, 3082, 3087, 3106, 3108, 3113, 3113, 3116, 3122, 3122, 3126, 3147, 3591, 3595, 3731
Zero-point energy: 765 kJ/mol
Entropy at 298.15 K (vibrations below 60 cm^-1 counted as 60): 562.3 J/(mol K)
Rotational constants (GHz): 0.723, 0.384, 0.343